Molecules in contact, calculated (gas phase, best geometry found, against the relaxed molecules far apart, from a machine-learned potential, ±0.004 eV):

pair                               energy gained on contact (eV)
CC(C)[C@@H](O)Cl with FC(F)F       0.155
c1cc[nH]c1 with CC=O               0.272
CS/C=C/C[SiH3] with O=c1cccc[nH]1  0.448